Conformers (computed, gas phase, atoms numbered as in the SMILES, hydrogens last, machine-learned potential, ±0.1 kcal/mol):

CCO[C@@H]1CCC[C@@H](/C(=C\[C@H]2[C@H](OCC)[C@@H]2C(F)F)B(O)O)CC1:

conformer	shape	relative energy (kcal/mol)
1	C1-C2-O3-C4 180°; C2-O3-C4-C5 -156°; C7-C8-C9-C10 -126°; C9-C10-C11-C12 143°; C11-C12-O13-C14 82°	0.00
2	C1-C2-O3-C4 -179°; C2-O3-C4-C5 -81°; C7-C8-C9-C10 -110°; C9-C10-C11-C12 77°; C11-C12-O13-C14 -161°	0.46
3	C1-C2-O3-C4 62°; C2-O3-C4-C5 -178°; C7-C8-C9-C10 -108°; C9-C10-C11-C12 139°; C11-C12-O13-C14 81°	1.06
4	C1-C2-O3-C4 -178°; C2-O3-C4-C5 -154°; C7-C8-C9-C10 41°; C9-C10-C11-C12 73°; C11-C12-O13-C14 -164°	1.29
5	C1-C2-O3-C4 -85°; C2-O3-C4-C5 -84°; C7-C8-C9-C10 -105°; C9-C10-C11-C12 137°; C11-C12-O13-C14 73°	1.43

CO[C@@H](C(=O)NC(C)=O)c1nonc1/C=N\c1cnon1:

conformer	shape	relative energy (kcal/mol)
1	C1-O2-C3-C4 170°; O2-C3-C4-O5 170°; C3-C4-N6-C7 170°; C4-N6-C7-C8 12°; O2-C3-C10-N11 97°; hydrogen bond N6-H···O2 2.02 Å	0.00
2	C1-O2-C3-C4 79°; O2-C3-C4-O5 -12°; C3-C4-N6-C7 179°; C4-N6-C7-C8 -3°; O2-C3-C10-N11 154°	3.40
3	C1-O2-C3-C4 164°; O2-C3-C4-O5 159°; C3-C4-N6-C7 -180°; C4-N6-C7-C8 0°; O2-C3-C10-N11 110°	4.03
4	C1-O2-C3-C4 160°; O2-C3-C4-O5 -167°; C3-C4-N6-C7 173°; C4-N6-C7-C8 -4°; O2-C3-C10-N11 8°	4.57
5	C1-O2-C3-C4 163°; O2-C3-C4-O5 107°; C3-C4-N6-C7 -7°; C4-N6-C7-C8 176°; O2-C3-C10-N11 129°	4.68

CO[C@@H]1C[C@H](NC(=O)Nc2cnon2)CCN1:

conformer	shape	relative energy (kcal/mol)
1	C1-O2-C3-C4 -168°; C4-C5-N6-C7 156°; C5-N6-C7-O8 -3°; N6-C7-N9-C10 -4°; C7-N9-C10-C11 -178°; O2 on C3 equatorial; N6 on C5 equatorial; hydrogen bond N6-H···N14 1.99 Å	0.00
2	C1-O2-C3-C4 -167°; C4-C5-N6-C7 77°; C5-N6-C7-O8 10°; N6-C7-N9-C10 -176°; C7-N9-C10-C11 -9°; O2 on C3 equatorial; N6 on C5 equatorial	1.25
3	C1-O2-C3-C4 55°; C4-C5-N6-C7 82°; C5-N6-C7-O8 4°; N6-C7-N9-C10 5°; C7-N9-C10-C11 178°; O2 on C3 equatorial; N6 on C5 equatorial; hydrogen bond N6-H···N14 1.99 Å	1.44
4	C1-O2-C3-C4 -75°; C4-C5-N6-C7 159°; C5-N6-C7-O8 -3°; N6-C7-N9-C10 -1°; C7-N9-C10-C11 -180°; O2 on C3 equatorial; N6 on C5 equatorial; hydrogen bond N6-H···N14 1.99 Å	1.76
5	C1-O2-C3-C4 -167°; C4-C5-N6-C7 168°; C5-N6-C7-O8 166°; N6-C7-N9-C10 -176°; C7-N9-C10-C11 -4°; O2 on C3 equatorial; N6 on C5 equatorial	2.50

C#C[C@@H](C=O)/C=C/N(C)C:

conformer	shape	relative energy (kcal/mol)
1	C2-C3-C4-O5 -135°; C2-C3-C6-C7 -11°; C6-C7-N8-C9 -7°	0.00
2	C2-C3-C4-O5 -128°; C2-C3-C6-C7 142°; C6-C7-N8-C9 148°	1.17
3	C2-C3-C4-O5 -126°; C2-C3-C6-C7 133°; C6-C7-N8-C9 -149°	1.29
4	C2-C3-C4-O5 142°; C2-C3-C6-C7 10°; C6-C7-N8-C9 9°	1.37

c1cnc(OC[C@@H]2CCCCCN2)cn1:

conformer	shape	relative energy (kcal/mol)
1	N3-C4-O5-C6 3°; C4-O5-C6-C7 82°; O5-C6-C7-C8 -176°	0.00
2	N3-C4-O5-C6 0°; C4-O5-C6-C7 178°; O5-C6-C7-C8 -173°	0.02
3	N3-C4-O5-C6 -1°; C4-O5-C6-C7 -178°; O5-C6-C7-C8 -178°	0.31
4	N3-C4-O5-C6 -1°; C4-O5-C6-C7 -178°; O5-C6-C7-C8 -173°	0.44
5	N3-C4-O5-C6 -2°; C4-O5-C6-C7 -180°; O5-C6-C7-C8 -177°	1.01

C#CCC/C(=N\CC)OC:

conformer	shape	relative energy (kcal/mol)
1	C2-C3-C4-C5 -65°; C3-C4-C5-N6 110°; C5-N6-C7-C8 93°; C4-C5-O9-C10 178°	0.00
2	C2-C3-C4-C5 62°; C3-C4-C5-N6 -130°; C5-N6-C7-C8 94°; C4-C5-O9-C10 -179°	0.06
3	C2-C3-C4-C5 179°; C3-C4-C5-N6 -93°; C5-N6-C7-C8 -97°; C4-C5-O9-C10 -177°	0.10
4	C2-C3-C4-C5 -179°; C3-C4-C5-N6 95°; C5-N6-C7-C8 -173°; C4-C5-O9-C10 178°	0.37
5	C2-C3-C4-C5 -179°; C3-C4-C5-N6 172°; C5-N6-C7-C8 176°; C4-C5-O9-C10 -180°	0.62